**Geometry, computed (gas phase, Å, at the energy minimum)**

15
C3H7NO2SSi
N 0.2578 -0.4494 -1.2598
H 1.0473 -1.1196 0.8591
H 0.0359 1.9647 2.4931
S -1.2584 -0.3171 -3.5407
C 0.1560 -0.3800 -2.5331
H 1.2112 1.8676 0.3947
H 2.2691 1.0625 2.4057
H 1.0987 -0.3570 -3.0621
H 0.1348 -0.9945 2.3891
H -2.1395 -0.3696 -2.5356
O -2.0808 -0.5406 1.2475
C -1.0102 -0.5346 0.7136
C 0.3063 -0.5486 1.4113
Si 0.9907 1.1891 1.6826
O -1.0190 -0.4728 -0.6653

Structure: O=C(C[SiH3])O/N=C\S

27
C10H10F3NO2Si
C -1.5325 -0.4774 -1.3653
C 2.8736 0.2041 -0.0246
H 2.4290 -0.6896 -1.8979
F -3.9178 2.1474 -0.8335
H 2.6552 1.0635 -1.9317
N 2.8098 -0.8863 2.0473
C -1.1776 1.7945 -0.6372
H 0.0459 -2.6631 1.2422
H -2.2044 -1.2937 -1.5863
C -2.0365 0.7356 -0.9135
H 2.2545 -1.5289 3.8175
C 1.8918 -1.3411 2.8119
Si 0.1011 -1.6173 2.2765
C 2.2016 0.2429 -1.3812
H 0.2322 -1.5783 -1.8780
O 2.2395 -0.7298 0.7434
F -4.2331 0.1185 -1.4891
C -3.5079 0.8859 -0.6690
C -0.1619 -0.6317 -1.5337
C 0.1892 1.6322 -0.8119
C 0.7100 0.4170 -1.2563
F -3.8364 0.5317 0.5836
H -1.5759 2.7380 -0.2936
H -0.4570 -0.3526 1.7721
O 3.7863 0.8841 0.3317
H -0.6376 -2.0600 3.4722
H 0.8589 2.4545 -0.5954

Structure: O=C(Cc1ccc(C(F)(F)F)cc1)O/N=C\[SiH3]

31
C13H14ClNO2
C 2.5229 0.8505 1.6409
H 3.9064 -0.6816 1.0326
N 0.1600 -1.3470 -1.1688
H 0.9125 2.5306 4.1232
C -2.0605 -1.5771 -2.0026
H 1.4404 0.2260 3.3829
C 2.8356 -0.5506 1.1731
C 1.9217 3.4362 2.4663
C -4.1504 -1.6599 -2.5201
O 0.8690 -1.1132 0.0437
C 2.1811 -0.8091 -0.1643
H 2.4777 -1.2746 1.9020
H -1.4501 -1.1463 0.0965
Cl 1.5435 5.0469 2.9776
C 2.9544 1.9497 0.8976
C -3.1972 -2.6001 -1.7525
H -3.4536 -2.6371 -0.6932
H -4.1766 -1.9051 -3.5803
C 1.4830 2.3598 3.2226
C -3.1607 -0.5099 -2.2368
H -5.1677 -1.5568 -2.1522
H -3.4070 0.0006 -1.3053
H -1.5278 -1.7969 -2.9260
O 2.7124 -0.7139 -1.2301
H 3.5182 1.7904 -0.0124
C 2.6571 3.2435 1.3035
H -3.0505 -3.6122 -2.1205
H 2.9876 4.0956 0.7285
H -2.9793 0.2289 -3.0129
C -1.0880 -1.3370 -0.9130
C 1.7856 1.0696 2.8004

Structure: O=C(Cc1ccc(Cl)cc1)O/N=C/C1CCC1

31
C13H14ClNO2
C 0.0441 2.7635 -0.4572
H 0.7471 3.6121 1.3336
C 1.9393 1.0877 1.3344
C -0.0509 -1.2210 -1.0682
H -0.3358 -1.2471 3.4012
Cl 2.2053 -2.4731 3.1109
C -1.5899 -2.0663 -2.3185
O 0.6414 3.4937 -1.1900
H -1.1266 -2.9999 -0.3939
H -0.8986 2.9710 1.4391
H -2.6032 -2.4600 -2.3458
C 0.6266 1.4771 1.6021
H -1.1656 -2.0985 -3.3226
H 0.1935 -0.9025 -0.0592
H -1.2074 0.9141 2.5594
H 3.4474 -0.4288 1.5846
C -1.2883 0.5069 -2.5791
C -1.3712 -0.6778 -1.6816
H 0.0886 -3.4143 -1.6156
C 2.4327 -0.1254 1.7954
C 0.2940 -0.5891 2.8210
O -0.7741 1.7480 -0.8467
C -0.1857 0.6280 2.3474
N -0.9611 1.6989 -2.2609
C 1.6012 -0.9558 2.5365
H 2.5807 1.7354 0.7504
C 0.1033 2.7809 1.0554
H -2.0913 -0.4912 -0.8840
H 0.7929 -1.0148 -1.7266
H -1.4847 0.3949 -3.6405
C -0.6038 -2.6465 -1.2812

Structure: O=C(Cc1ccc(Cl)cc1)O/N=C\C1CCC1

28
C11H12ClNO3
O 0.7765 -4.0798 -1.6431
O 0.6934 -0.7385 0.8413
H 2.5628 1.8141 0.4268
C 1.4093 0.1003 0.0354
H -0.4636 2.3818 2.2428
H -0.6227 4.1104 -2.3836
H -1.3204 -4.4395 0.9724
C 0.0600 -2.8414 1.0144
Cl -2.8095 5.1822 -0.9308
H -2.2753 3.9256 1.5556
H -1.2114 -3.5696 -1.3582
C -0.4921 2.7597 1.2295
C -0.4620 -4.2790 -0.9977
H 0.3632 -4.9206 0.8841
C -1.5137 3.6246 0.8520
C 0.4918 2.3771 0.3228
N 0.3439 -1.9361 0.1676
H 1.5848 1.2833 1.8086
H 1.1878 2.5621 -1.6989
C 1.5923 1.4270 0.7309
H -0.7914 -5.2807 -1.2664
C -0.5779 3.7290 -1.3745
C 0.4366 2.8666 -0.9824
C -0.3586 -4.1861 0.5182
C -1.5451 4.1021 -0.4496
O 1.8065 -0.1765 -1.0573
H 0.1371 -2.6500 2.0820
H 0.9978 -3.1479 -1.5418

Structure: O=C(Cc1ccc(Cl)cc1)O/N=C/CCO